Calculated bond dissociation enthalpies (isolated molecules, 298.15 K, some bonds left out, ±0.5 kcal/mol)

**CN1CC([N+](=O)[O-])CC1=O**

{"bond": "C-N", "radicals_formed": "CN1C[CH]CC1=O + O=[N+][O-]", "bond_dissociation_enthalpy_kcal_per_mol": 58.0}
{"bond": "C-H", "radicals_formed": "CN1[CH]C([N+](=O)[O-])CC1=O + hydrogen atom ([H])", "bond_dissociation_enthalpy_kcal_per_mol": 90.1}
{"bond": "C-H", "radicals_formed": "CN1C[C]([N+](=O)[O-])CC1=O + hydrogen atom ([H])", "bond_dissociation_enthalpy_kcal_per_mol": 93.3}
{"bond": "C-H", "radicals_formed": "[CH2]N1CC([N+](=O)[O-])CC1=O + hydrogen atom ([H])", "bond_dissociation_enthalpy_kcal_per_mol": 93.9}
{"bond": "C-N", "radicals_formed": "methyl radical ([CH3]) + O=C1CC([N+](=O)[O-])C[N]1", "bond_dissociation_enthalpy_kcal_per_mol": 94.2}
{"bond": "C-H", "radicals_formed": "CN1CC([N+](=O)[O-])[CH]C1=O + hydrogen atom ([H])", "bond_dissociation_enthalpy_kcal_per_mol": 96.5}

**N#Cc1coc(C#N)n1**

{"bond": "C-H", "radicals_formed": "N#Cc1[c]oc(C#N)n1 + hydrogen atom ([H])", "bond_dissociation_enthalpy_kcal_per_mol": 123.5}
{"bond": "C-C", "radicals_formed": "N#Cc1co[c]n1 + [C]#N", "bond_dissociation_enthalpy_kcal_per_mol": 132.0}
{"bond": "C-C", "radicals_formed": "[C]#N + N#Cc1n[c]co1", "bond_dissociation_enthalpy_kcal_per_mol": 135.3}

**O=C1CC(Cl)CCN1C1CC1**

{"bond": "C-Cl", "radicals_formed": "O=C1C[CH]CCN1C1CC1 + chlorine atom ([Cl])", "bond_dissociation_enthalpy_kcal_per_mol": 84.8}
{"bond": "C-H", "radicals_formed": "O=C1CC(Cl)C[CH]N1C1CC1 + hydrogen atom ([H])", "bond_dissociation_enthalpy_kcal_per_mol": 91.6}
{"bond": "C-H", "radicals_formed": "O=C1[CH]C(Cl)CCN1C1CC1 + hydrogen atom ([H])", "bond_dissociation_enthalpy_kcal_per_mol": 94.0}
{"bond": "C-H", "radicals_formed": "O=C1C[C](Cl)CCN1C1CC1 + hydrogen atom ([H])", "bond_dissociation_enthalpy_kcal_per_mol": 96.6}
{"bond": "C-H", "radicals_formed": "O=C1CC(Cl)[CH]CN1C1CC1 + hydrogen atom ([H])", "bond_dissociation_enthalpy_kcal_per_mol": 99.1}
{"bond": "C-N", "radicals_formed": "O=C1CC(Cl)CC[N]1 + [CH]1CC1", "bond_dissociation_enthalpy_kcal_per_mol": 101.7}
{"bond": "C-H", "radicals_formed": "O=C1CC(Cl)CCN1[C]1CC1 + hydrogen atom ([H])", "bond_dissociation_enthalpy_kcal_per_mol": 102.2}
{"bond": "C-H", "radicals_formed": "O=C1CC(Cl)CCN1C1[CH]C1 + hydrogen atom ([H])", "bond_dissociation_enthalpy_kcal_per_mol": 109.4}

**N#Cc1ccc(NCC(=O)O)cc1**

{"bond": "C-N", "radicals_formed": "N#Cc1ccc([NH])cc1 + [CH2]C(=O)O", "bond_dissociation_enthalpy_kcal_per_mol": 71.2}
{"bond": "C-H", "radicals_formed": "N#Cc1ccc(N[CH]C(=O)O)cc1 + hydrogen atom ([H])", "bond_dissociation_enthalpy_kcal_per_mol": 79.9}
{"bond": "C-C", "radicals_formed": "[CH2]Nc1ccc(C#N)cc1 + O=[C]O", "bond_dissociation_enthalpy_kcal_per_mol": 83.8}
{"bond": "N-H", "radicals_formed": "N#Cc1ccc([N]CC(=O)O)cc1 + hydrogen atom ([H])", "bond_dissociation_enthalpy_kcal_per_mol": 93.0}
{"bond": "C-N", "radicals_formed": "N#Cc1cc[c]cc1 + [NH]CC(=O)O", "bond_dissociation_enthalpy_kcal_per_mol": 102.9}
{"bond": "C-O", "radicals_formed": "N#Cc1ccc(NC[C]=O)cc1 + hydroxyl radical ([OH])", "bond_dissociation_enthalpy_kcal_per_mol": 110.4}
{"bond": "C-H", "radicals_formed": "N#Cc1c[c]c(NCC(=O)O)cc1 + hydrogen atom ([H])", "bond_dissociation_enthalpy_kcal_per_mol": 113.4}
{"bond": "C-H", "radicals_formed": "N#Cc1[c]cc(NCC(=O)O)cc1 + hydrogen atom ([H])", "bond_dissociation_enthalpy_kcal_per_mol": 114.2}
{"bond": "C-C", "radicals_formed": "[C]#N + O=C(O)CNc1cc[c]cc1", "bond_dissociation_enthalpy_kcal_per_mol": 136.5}

**CCNCC(C)(C)C**

{"bond": "C-C", "radicals_formed": "[CH2]NCC + tert-butyl radical (C[C](C)C)", "bond_dissociation_enthalpy_kcal_per_mol": 79.2}
{"bond": "C-N", "radicals_formed": "ethyl radical ([CH2]C) + CC(C)(C)C[NH]", "bond_dissociation_enthalpy_kcal_per_mol": 81.3}
{"bond": "C-C", "radicals_formed": "methyl radical ([CH3]) + [CH2]NCC(C)(C)C", "bond_dissociation_enthalpy_kcal_per_mol": 82.2}
{"bond": "C-N", "radicals_formed": "CC[NH] + [CH2]C(C)(C)C", "bond_dissociation_enthalpy_kcal_per_mol": 83.0}
{"bond": "C-C", "radicals_formed": "CCNC[C](C)C + methyl radical ([CH3])", "bond_dissociation_enthalpy_kcal_per_mol": 87.3}
{"bond": "C-H", "radicals_formed": "C[CH]NCC(C)(C)C + hydrogen atom ([H])", "bond_dissociation_enthalpy_kcal_per_mol": 91.9}
{"bond": "C-H", "radicals_formed": "CCN[CH]C(C)(C)C + hydrogen atom ([H])", "bond_dissociation_enthalpy_kcal_per_mol": 92.3}
{"bond": "N-H", "radicals_formed": "CC[N]CC(C)(C)C + hydrogen atom ([H])", "bond_dissociation_enthalpy_kcal_per_mol": 93.0}
{"bond": "C-H", "radicals_formed": "[CH2]CNCC(C)(C)C + hydrogen atom ([H])", "bond_dissociation_enthalpy_kcal_per_mol": 101.6}
{"bond": "C-H", "radicals_formed": "[CH2]C(C)(C)CNCC + hydrogen atom ([H])", "bond_dissociation_enthalpy_kcal_per_mol": 101.7}

**CC(=O)c1ncccc1N**

{"bond": "C-C", "radicals_formed": "methyl radical ([CH3]) + Nc1cccnc1[C]=O", "bond_dissociation_enthalpy_kcal_per_mol": 89.0}
{"bond": "C-H", "radicals_formed": "[CH2]C(=O)c1ncccc1N + hydrogen atom ([H])", "bond_dissociation_enthalpy_kcal_per_mol": 95.9}
{"bond": "N-H", "radicals_formed": "CC(=O)c1ncccc1[NH] + hydrogen atom ([H])", "bond_dissociation_enthalpy_kcal_per_mol": 96.6}
{"bond": "C-C", "radicals_formed": "acetyl radical (C[C]=O) + Nc1[c]nccc1", "bond_dissociation_enthalpy_kcal_per_mol": 97.3}
{"bond": "C-H", "radicals_formed": "CC(=O)c1n[c]ccc1N + hydrogen atom ([H])", "bond_dissociation_enthalpy_kcal_per_mol": 108.1}
{"bond": "C-N", "radicals_formed": "CC(=O)c1[c]cccn1 + amino radical ([NH2])", "bond_dissociation_enthalpy_kcal_per_mol": 110.3}
{"bond": "C-H", "radicals_formed": "CC(=O)c1nc[c]cc1N + hydrogen atom ([H])", "bond_dissociation_enthalpy_kcal_per_mol": 112.7}
{"bond": "C-H", "radicals_formed": "CC(=O)c1ncc[c]c1N + hydrogen atom ([H])", "bond_dissociation_enthalpy_kcal_per_mol": 112.7}